# Electron affinities of radicals, computed (gas phase, 298.15 K, ±2 kJ/mol)

radical: anion | electron affinity (kJ/mol)
- Cc1nnn(B([O])O)c1O: Cc1nnn(B([O-])O)c1O | 471.0
- Cc1nnn(B(O)O)c1[O]: Cc1nnn(B(O)O)c1[O-] | 249.5
- Cc1nnn(C=N[O])c1N: Cc1nnn(C=N[O-])c1N | 266.5
- Cc1nnn(C=NO)c1[NH]: Cc1nnn(C=NO)c1[NH-] | 246.0
- Cc1nnncc1C[NH]: Cc1nnncc1C[NH-] | 169.6